## Enthalpies of isomers, computed (gas phase, 298.15 K)

### C16H10BrClN4O2 (±0.3 kcal/mol)

| isomer | relative enthalpy (kcal/mol) |
| --- | --- |
| C#Cc1c(Cl)cc(/C(=N/c2cnc(O)c(C)c2)NO)c(C#N)c1Br | 2.2 |
| C#Cc1c(Cl)cc(/C(=N\c2cnc(O)c(C)c2)NO)c(C#N)c1Br | 0.0 |

### C14H27ClSSi (±0.3 kcal/mol)

| isomer | relative enthalpy (kcal/mol) |
| --- | --- |
| C[Si](C)(C)[C@@H]1CCC[C@@H]1S[C@H]1CC[C@@H](Cl)CC1 | 1.5 |
| C[Si](C)(C)[C@@H]1CCC[C@@H]1S[C@H]1CC[C@H](Cl)CC1 | 1.5 |
| C[Si](C)(C)[C@@H]1CCC[C@H]1S[C@H]1CC[C@@H](Cl)CC1 | 0.3 |
| C[Si](C)(C)[C@@H]1CCC[C@H]1S[C@H]1CC[C@H](Cl)CC1 | 0.0 |

### C4H6N4O3 (±0.2 kcal/mol)

| isomer | relative enthalpy (kcal/mol) |
| --- | --- |
| Cc1noc(N(O)/C=N/O)n1 | 0.5 |
| Cc1noc(N(O)/C=N\O)n1 | 0.0 |

### C8H9ClO2 (±0.5 kcal/mol)

| isomer | relative enthalpy (kcal/mol) |
| --- | --- |
| CC#CCC(=O)C(=O)CCCl | 29.4 |
| C#CCCC(=O)/C=C(\O)CCl | 26.5 |
| C#CC/C(O)=C/C(=O)CCCl | 24.9 |
| O=C(CCCl)Cc1ccco1 | 0.0 |